# Enthalpies of homolysis, computed (gas phase, 298.15 K, ±0.5 kcal/mol)

## N#CC[SiH3]

bond	radicals formed	enthalpy of homolysis (kcal/mol)
C-C	[C]#N + [CH2][SiH3]	119.4
C-Si	[CH2]C#N + [SiH3]	80.8
C-H	N#C[CH][SiH3] + hydrogen atom ([H])	93.2
Si-H	N#CC[SiH2] + hydrogen atom ([H])	93.1

## COC(=O)N1CCCO1

bond	radicals formed	enthalpy of homolysis (kcal/mol)
C-O	methyl radical ([CH3]) + [O]C(=O)N1CCCO1	86.5
C-O	methoxy radical (C[O]) + O=[C]N1CCCO1	98.2
C-N	CO[C]=O + C1C[N]OC1	74.7
C-H	[CH2]OC(=O)N1CCCO1 + hydrogen atom ([H])	99.6
C-H	COC(=O)N1[CH]CCO1 + hydrogen atom ([H])	94.9
C-H	COC(=O)N1C[CH]CO1 + hydrogen atom ([H])	99.4
C-H	COC(=O)N1CC[CH]O1 + hydrogen atom ([H])	95.7

## FC(F)Nc1ccco1

bond	radicals formed	enthalpy of homolysis (kcal/mol)
C-F	fluorine atom ([F]) + F[CH]Nc1ccco1	120.6
C-N	F[CH]F + [NH]c1ccco1	71.7
C-N	[NH]C(F)F + [c]1ccco1	112.0
C-H	F[C](F)Nc1ccco1 + hydrogen atom ([H])	101.5
N-H	FC(F)[N]c1ccco1 + hydrogen atom ([H])	80.2
C-H	FC(F)Nc1[c]cco1 + hydrogen atom ([H])	121.1
C-H	FC(F)Nc1c[c]co1 + hydrogen atom ([H])	119.9
C-H	FC(F)Nc1cc[c]o1 + hydrogen atom ([H])	120.1